Dog cut from different solids and heated, 1.5 ps at each temperature, computed

cut from           atoms       300 K                         700 K                         1100 K                        1600 K                                 2200 K
germanium          Ge43H56     holds its shape               holds its shape               holds its shape               holds its shape                        holds its shape
silver chloride    Ag22Cl22    loses its shape without heat  loses its shape without heat  loses its shape without heat  loses its shape without heat           loses its shape without heat
zinc sulfide       Zn17S17     loses its shape without heat  loses its shape without heat  loses its shape without heat  loses its shape without heat           loses its shape without heat
potassium bromide  K31Br31     holds its shape               bends but holds               bends but holds               loses its order                        loses its order
copper             Cu50        loses its shape without heat  loses its shape without heat  loses its shape without heat  loses its shape without heat           loses its shape without heat
calcium oxide      Ca30O30     holds its shape               holds its shape               holds its shape               bends but holds                        bends but holds
copper             Cu56        loses its shape without heat  loses its shape without heat  loses its shape without heat  loses its shape without heat           loses its shape without heat
copper chloride    Cu14Cl14    loses its shape without heat  loses its shape without heat  loses its shape without heat  loses its shape without heat           loses its shape without heat
silicon carbide    C20H48Si18  holds its shape               holds its shape               holds its shape               holds its shape                        holds its shape
copper chloride    Cu12Cl12    loses its shape without heat  loses its shape without heat  loses its shape without heat  loses its shape without heat           loses its shape without heat
diamond            C43H54      holds its shape               holds its shape               holds its shape               holds its shape                        holds its shape
copper chloride    Cu12Cl12    loses its shape without heat  loses its shape without heat  loses its shape without heat  loses its shape without heat           loses its shape without heat
table salt         Na33Cl33    holds its shape               bends but holds               rearranges                    loses its order and sheds a piece      loses its order and sheds a piece
gold               Au68        loses its shape without heat  loses its shape without heat  loses its shape without heat  loses its shape without heat           loses its shape without heat
silver chloride    Ag25Cl25    loses its shape without heat  loses its shape without heat  loses its shape without heat  loses its shape without heat           loses its shape without heat
calcium oxide      Ca34O34     bends but holds               bends but holds               bends but holds               bends but holds                        rearranges
potassium bromide  K31Br31     loses its shape without heat  loses its shape without heat  loses its shape without heat  loses its shape without heat           loses its shape without heat
magnesium oxide    Mg24O24     bends but holds               bends but holds               bends but holds               bends but holds                        rearranges
germanium          Ge51H62     holds its shape               holds its shape               holds its shape               holds its shape                        holds its shape
diamond            C41H50      holds its shape               holds its shape               holds its shape               holds its shape                        holds its shape
gold               Au54        loses its shape without heat  loses its shape without heat  loses its shape without heat  loses its shape without heat           loses its shape without heat
zinc sulfide       Zn15S15     loses its shape without heat  loses its shape without heat  loses its shape without heat  loses its shape without heat           loses its shape without heat
diamond            C37H52      holds its shape               holds its shape               holds its shape               holds its shape                        holds its shape
germanium          Ge36H48     holds its shape               holds its shape               holds its shape               holds its shape                        holds its shape
germanium          Ge65H78     holds its shape               holds its shape               holds its shape               holds its shape                        breaks up
diamond            C43H52      holds its shape               holds its shape               holds its shape               holds its shape                        holds its shape
magnesium oxide    Mg24O24     holds its shape               holds its shape               bends but holds               rearranges                             loses its order
germanium          Ge56H68     holds its shape               holds its shape               holds its shape               holds its shape                        holds its shape
copper chloride    Cu18Cl18    loses its shape without heat  loses its shape without heat  loses its shape without heat  loses its shape without heat           loses its shape without heat
diamond            C28H36      holds its shape               holds its shape               holds its shape               holds its shape                        holds its shape
diamond            C33H48      holds its shape               holds its shape               holds its shape               holds its shape                        holds its shape
lithium fluoride   Li28F28     bends but holds               rearranges                    loses its order               loses its order                        loses its order
lithium fluoride   Li24F24     bends but holds               bends but holds               rearranges                    loses its order                        loses its order
diamond            C32H42      holds its shape               holds its shape               holds its shape               holds its shape                        holds its shape
lithium fluoride   Li23F23     bends but holds               rearranges                    loses its order               loses its order and draws into a ball  loses its order
zinc oxide         Zn22O22     bends but holds               bends but holds               bends but holds               holds its shape                        rearranges
lithium fluoride   Li28F28     bends but holds               bends but holds               rearranges                    loses its order                        loses its order
silver chloride    Ag32Cl32    loses its shape without heat  loses its shape without heat  loses its shape without heat  loses its shape without heat           loses its shape without heat
gold               Au56        loses its shape without heat  loses its shape without heat  loses its shape without heat  loses its shape without heat           loses its shape without heat
silver             Ag56        loses its shape without heat  loses its shape without heat  loses its shape without heat  loses its shape without heat           loses its shape without heat
germanium          Ge35H44     holds its shape               holds its shape               holds its shape               holds its shape                        loses a piece
magnesium oxide    Mg31O31     holds its shape               bends but holds               bends but holds               rearranges                             rearranges
copper             Cu62        loses its shape without heat  loses its shape without heat  loses its shape without heat  loses its shape without heat           loses its shape without heat
silicon            H74Si64     holds its shape               holds its shape               holds its shape               holds its shape                        holds its shape
lithium fluoride   Li21F21     bends but holds               rearranges                    loses its order               loses its order                        loses its order
gold               Au60        loses its shape without heat  loses its shape without heat  loses its shape without heat  loses its shape without heat           loses its shape without heat
gallium nitride    Ga17N17     bends but holds               bends but holds               bends but holds               bends but holds                        bends but holds
table salt         Na27Cl27    holds its shape               bends but holds               rearranges                    loses its order                        loses its order and sheds a piece
copper             Cu40        loses its shape without heat  loses its shape without heat  loses its shape without heat  loses its shape without heat           loses its shape without heat
gold               Au52        loses its shape without heat  loses its shape without heat  loses its shape without heat  loses its shape without heat           loses its shape without heat
silver chloride    Ag25Cl25    loses its shape without heat  loses its shape without heat  loses its shape without heat  loses its shape without heat           loses its shape without heat

* * *

Fish cut from cubic boron nitride, B15H38N15, heated, 1.5 ps at each temperature

temperature (K)  bonds left from before heating  pieces  outcome
300              100%                            1       holds its shape
700              100%                            1       holds its shape
1100             95%                             2       loses a piece
1600             81%                             2       loses a piece
2200             80%                             3       loses a piece

Pieces at the end of 1100 K: B15H36N15 and H2

* * *

Letter cut from diamond, C19H32, heated, 1.5 ps at each temperature

temperature (K),bonds left from before heating,pieces,outcome
300,100%,1,holds its shape
700,100%,1,holds its shape
1100,100%,1,holds its shape
1600,100%,1,bends but holds
2200,100%,1,holds its shape

* * *

Letter cut from lithium fluoride, Li12F12, heated, 1.5 ps at each temperature

temperature (K)  bonds left from before heating  pieces  outcome
300              92%                             1       bends but holds
700              79%                             1       rearranges
1100             71%                             1       rearranges
1600             40%                             1       loses its order
2200             18%                             1       loses its order and draws into a ball